Conformers of COCCC(=O)/C=C\O (computed, gas phase, atoms numbered as in the SMILES, hydrogens last, machine-learned potential, ±0.4 kJ/mol)

conformer	shape	relative energy (kJ/mol)
1	C1-O2-C3-C4 174°; O2-C3-C4-C5 -67°; C3-C4-C5-O6 -50°; C4-C5-C7-C8 179°; C7-C8-O9-H19 0°; hydrogen bond O9-H···O6 1.67 Å	0.0
2	C1-O2-C3-C4 180°; O2-C3-C4-C5 180°; C3-C4-C5-O6 1°; C4-C5-C7-C8 -180°; C7-C8-O9-H19 0°; hydrogen bond O9-H···O6 1.69 Å	0.1
3	C1-O2-C3-C4 -66°; O2-C3-C4-C5 -50°; C3-C4-C5-O6 111°; C4-C5-C7-C8 178°; C7-C8-O9-H19 0°; hydrogen bond O9-H···O6 1.68 Å	5.7
4	C1-O2-C3-C4 -78°; O2-C3-C4-C5 -176°; C3-C4-C5-O6 -5°; C4-C5-C7-C8 179°; C7-C8-O9-H19 0°; hydrogen bond O9-H···O6 1.69 Å	6.9
5	C1-O2-C3-C4 -74°; O2-C3-C4-C5 -174°; C3-C4-C5-O6 2°; C4-C5-C7-C8 -179°; C7-C8-O9-H19 0°; hydrogen bond O9-H···O6 1.69 Å	7.0